Enthalpies of homolysis, calculated (gas phase, 298.15 K, ±2 kJ/mol)

**CN(C)c1cccc2cc(C(=O)O)[nH]c12**

bond: radicals formed, enthalpy of homolysis (kJ/mol)
- C-N: [CH3] + C[N]c1cccc2cc(C(=O)O)[nH]c12, 273.5
- C-N: C[N]C + O=C(O)c1cc2ccc[c]c2[nH]1, 400.9
- C-C: CN(C)c1cccc2c[c][nH]c12 + O=[C]O, 484.2
- C-O: CN(C)c1cccc2cc([C]=O)[nH]c12 + [OH], 460.0
- C-H: [CH2]N(C)c1cccc2cc(C(=O)O)[nH]c12 + [H], 380.5
- C-H: CN(C)c1[c]ccc2cc(C(=O)O)[nH]c12 + [H], 471.9
- C-H: CN(C)c1c[c]cc2cc(C(=O)O)[nH]c12 + [H], 471.7
- C-H: CN(C)c1cc[c]c2cc(C(=O)O)[nH]c12 + [H], 476.7
- C-H: CN(C)c1cccc2[c]c(C(=O)O)[nH]c12 + [H], 504.6
- O-H: CN(C)c1cccc2cc(C([O])=O)[nH]c12 + [H], 465.7
- N-H: CN(C)c1cccc2c1[N]C(C(=O)O)=C2 + [H], 377.4

**CN(C)c1cccc2cc(C(C)(C)C)[nH]c12**

- C-N: [CH3] + C[N]c1cccc2cc(C(C)(C)C)[nH]c12, 270.3
- C-N: C[N]C + CC(C)(C)c1cc2ccc[c]c2[nH]1, 398.6
- C-C: CN(C)c1cccc2c[c][nH]c12 + C[C](C)C, 450.5
- C-C: C[C](C)c1cc2cccc(N(C)C)c2[nH]1 + [CH3], 308.9
- C-H: [CH2]N(C)c1cccc2cc(C(C)(C)C)[nH]c12 + [H], 378.7
- C-H: CN(C)c1[c]ccc2cc(C(C)(C)C)[nH]c12 + [H], 471.6
- C-H: CN(C)c1c[c]cc2cc(C(C)(C)C)[nH]c12 + [H], 470.7
- C-H: CN(C)c1cc[c]c2cc(C(C)(C)C)[nH]c12 + [H], 474.6
- C-H: CN(C)c1cccc2[c]c(C(C)(C)C)[nH]c12 + [H], 498.7
- C-H: [CH2]C(C)(C)c1cc2cccc(N(C)C)c2[nH]1 + [H], 426.6
- N-H: CN(C)c1cccc2c1[N]C(C(C)(C)C)=C2 + [H], 371.1

**CN(C)c1cccc2cc(C3CC3)[nH]c12**

- C-N: [CH3] + C[N]c1cccc2cc(C3CC3)[nH]c12, 270.8
- C-N: C[N]C + [c]1cccc2cc(C3CC3)[nH]c12, 398.3
- C-C: CN(C)c1cccc2c[c][nH]c12 + [CH]1CC1, 502.3
- C-H: [CH2]N(C)c1cccc2cc(C3CC3)[nH]c12 + [H], 379.4
- C-H: CN(C)c1[c]ccc2cc(C3CC3)[nH]c12 + [H], 471.6
- C-H: CN(C)c1c[c]cc2cc(C3CC3)[nH]c12 + [H], 470.8
- C-H: CN(C)c1cc[c]c2cc(C3CC3)[nH]c12 + [H], 474.8
- C-H: CN(C)c1cccc2[c]c(C3CC3)[nH]c12 + [H], 500.4
- C-H: CN(C)c1cccc2cc([C]3CC3)[nH]c12 + [H], 400.2
- C-H: CN(C)c1cccc2cc(C3[CH]C3)[nH]c12 + [H], 457.1
- N-H: CN(C)c1cccc2c1[N]C(C1CC1)=C2 + [H], 369.8

**CN(C)c1cccc2cc(C=O)[nH]c12**

- C-N: [CH3] + C[N]c1cccc2cc(C=O)[nH]c12, 274.3
- C-N: C[N]C + O=Cc1cc2ccc[c]c2[nH]1, 401.2
- C-C: CN(C)c1cccc2c[c][nH]c12 + [CH]=O, 456.0
- C-H: [CH2]N(C)c1cccc2cc(C=O)[nH]c12 + [H], 387.1
- C-H: CN(C)c1[c]ccc2cc(C=O)[nH]c12 + [H], 471.9
- C-H: CN(C)c1c[c]cc2cc(C=O)[nH]c12 + [H], 471.9
- C-H: CN(C)c1cc[c]c2cc(C=O)[nH]c12 + [H], 476.8
- C-H: CN(C)c1cccc2[c]c(C=O)[nH]c12 + [H], 502.2
- C-H: CN(C)c1cccc2cc([C]=O)[nH]c12 + [H], 386.7
- N-H: CN(C)c1cccc2c1[N]C(C=O)=C2 + [H], 383.3

**CN(C)c1cccc2cc(CN)[nH]c12**

- C-N: [CH3] + C[N]c1cccc2cc(CN)[nH]c12, 272.3
- C-N: C[N]C + NCc1cc2ccc[c]c2[nH]1, 397.9
- C-C: CN(C)c1cccc2c[c][nH]c12 + [CH2]N, 437.0
- C-N: [CH2]c1cc2cccc(N(C)C)c2[nH]1 + [NH2], 300.4
- C-H: [CH2]N(C)c1cccc2cc(CN)[nH]c12 + [H], 385.1
- C-H: CN(C)c1[c]ccc2cc(CN)[nH]c12 + [H], 471.3
- C-H: CN(C)c1c[c]cc2cc(CN)[nH]c12 + [H], 470.6
- C-H: CN(C)c1cc[c]c2cc(CN)[nH]c12 + [H], 474.5
- C-H: CN(C)c1cccc2[c]c(CN)[nH]c12 + [H], 500.4
- C-H: CN(C)c1cccc2cc([CH]N)[nH]c12 + [H], 340.4
- N-H: CN(C)c1cccc2cc(C[NH])[nH]c12 + [H], 420.8
- N-H: CN(C)c1cccc2c1[N]C(CN)=C2 + [H], 373.8

**CN(C)c1cccc2cc(F)[nH]c12**

- C-N: [CH3] + C[N]c1cccc2cc(F)[nH]c12, 272.8
- C-N: C[N]C + Fc1cc2ccc[c]c2[nH]1, 399.7
- C-F: CN(C)c1cccc2c[c][nH]c12 + [F], 542.5
- C-H: [CH2]N(C)c1cccc2cc(F)[nH]c12 + [H], 383.7
- C-H: CN(C)c1[c]ccc2cc(F)[nH]c12 + [H], 472.4
- C-H: CN(C)c1c[c]cc2cc(F)[nH]c12 + [H], 471.0
- C-H: CN(C)c1cc[c]c2cc(F)[nH]c12 + [H], 476.1
- C-H: CN(C)c1cccc2[c]c(F)[nH]c12 + [H], 508.2
- N-H: CN(C)c1cccc2c1[N]C(F)=C2 + [H], 348.9

**CN(C)c1cccc2cc(N)[nH]c12**

- C-N: [CH3] + C[N]c1cccc2cc(N)[nH]c12, 272.0
- C-N: C[N]C + Nc1cc2ccc[c]c2[nH]1, 398.2
- C-N: CN(C)c1cccc2c[c][nH]c12 + [NH2], 458.4
- C-H: [CH2]N(C)c1cccc2cc(N)[nH]c12 + [H], 379.8
- C-H: CN(C)c1[c]ccc2cc(N)[nH]c12 + [H], 471.9
- C-H: CN(C)c1c[c]cc2cc(N)[nH]c12 + [H], 470.4
- C-H: CN(C)c1cc[c]c2cc(N)[nH]c12 + [H], 474.9
- C-H: CN(C)c1cccc2[c]c(N)[nH]c12 + [H], 502.2
- N-H: CN(C)c1cccc2cc([NH])[nH]c12 + [H], 333.3
- N-H: CN(C)c1cccc2c1[N]C(N)=C2 + [H], 349.1

**CN(C)c1cccc2cc(O)[nH]c12**

- C-N: [CH3] + C[N]c1cccc2cc(O)[nH]c12, 272.3
- C-N: C[N]C + Oc1cc2ccc[c]c2[nH]1, 398.2
- C-O: CN(C)c1cccc2c[c][nH]c12 + [OH], 489.0
- C-H: [CH2]N(C)c1cccc2cc(O)[nH]c12 + [H], 386.5
- C-H: CN(C)c1[c]ccc2cc(O)[nH]c12 + [H], 472.4
- C-H: CN(C)c1c[c]cc2cc(O)[nH]c12 + [H], 470.6
- C-H: CN(C)c1cc[c]c2cc(O)[nH]c12 + [H], 475.1
- C-H: CN(C)c1cccc2[c]c(O)[nH]c12 + [H], 504.2
- O-H: CN(C)c1cccc2cc([O])[nH]c12 + [H], 290.4
- N-H: CN(C)c1cccc2c1[N]C(O)=C2 + [H], 347.6